Distorted molecules: computed positions (Å) and forces (eV/Å, ±0.009); atoms in the order of the SMILES, hydrogens last

# C=CC[C@@](O)(C#N)C[C@@H]1CO1

Energy above the relaxed shape: 3.84 eV

atom x y z Fx Fy Fz
C1 -1.25 1.08 -2.69 -5.74 2.07 -3.63
C2 -0.54 0.11 -2.25 -3.38 -0.87 -1.90
C3 0.60 0.40 -1.56 3.17 0.69 2.20
C4 0.65 -0.29 -0.23 0.12 3.45 3.57
O5 0.44 -1.62 -0.34 -0.74 -2.18 1.03
C6 1.97 0.14 0.40 0.24 -1.22 -0.36
N7 3.01 0.37 0.86 -0.33 0.16 -0.06
C8 -0.43 0.44 0.68 0.36 -4.92 -0.07
C9 -0.78 -0.17 2.02 8.11 2.05 -3.75
C10 0.35 -0.86 3.00 0.41 3.06 -1.81
O11 -0.58 -1.41 2.22 -3.17 -8.90 -0.46
H12 -1.14 2.13 -2.70 0.91 0.84 0.85
H13 -2.24 0.91 -3.31 1.97 -0.24 1.07
H14 -0.92 -0.82 -2.63 0.65 -0.78 0.82
H15 0.90 1.51 -1.53 -0.43 -1.73 0.07
H16 1.26 -0.19 -2.09 2.95 -0.70 -1.43
H17 0.00 -2.01 0.50 1.06 1.26 -1.57
H18 -1.20 0.39 -0.02 -2.28 -0.10 -0.60
H19 -0.22 1.40 0.79 1.29 4.36 0.50
H20 -1.47 0.24 2.50 -6.06 3.51 4.01
H21 1.29 -1.07 2.53 0.99 0.62 0.65
H22 0.19 -0.71 4.03 -0.13 -0.42 0.85

# CS[C@@H]1NC(=O)[C@@H]1c1ccc([N+](=O)[O-])cc1

Energy above the relaxed shape: 4.02 eV

atom x y z Fx Fy Fz
C1 0.32 -1.33 -2.16 -5.45 -2.07 4.17
S2 0.62 0.17 -2.78 -1.03 1.32 -3.32
C3 1.74 0.76 -1.71 2.31 2.33 4.04
N4 2.90 0.10 -1.23 4.31 -5.11 -5.06
C5 2.70 -0.05 0.05 -1.11 2.49 1.17
O6 3.35 -0.54 0.92 0.22 -0.89 0.95
C7 1.54 0.99 -0.12 -2.00 -1.53 0.13
C8 0.20 0.62 0.44 2.58 -0.12 -0.26
C9 0.20 -0.31 1.44 -7.28 2.08 -2.36
C10 -1.07 -0.75 1.88 3.03 0.78 0.40
C11 -2.14 -0.06 1.53 -2.13 2.14 -0.67
N12 -3.44 -0.43 2.12 -3.18 0.22 -2.53
O13 -3.56 -1.37 2.92 0.39 1.83 -0.96
O14 -4.44 0.15 1.49 2.35 -1.87 2.76
C15 -2.10 1.05 0.62 -3.54 -1.00 -1.96
C16 -0.92 1.19 -0.10 -1.02 3.09 0.28
H17 -0.21 -2.02 -2.80 -0.27 0.34 -0.51
H18 -0.39 -1.30 -1.07 1.36 0.14 -3.13
H19 1.04 -1.89 -1.74 3.41 -1.45 0.80
H20 2.20 1.64 -2.08 -0.55 1.73 -1.18
H21 3.57 -0.51 -1.80 -1.24 1.36 1.04
H22 1.87 1.96 0.16 0.32 1.14 0.34
H23 0.98 -0.73 1.77 5.92 -2.92 2.39
H24 -1.09 -1.43 2.66 -0.37 -1.61 1.23
H25 -3.20 1.47 0.22 3.45 -0.90 1.43
H26 -0.78 2.05 -0.83 -0.49 -1.51 0.81

# N[C@@H](CC(F)F)OC(F)(F)F

Energy above the relaxed shape: 0.39 eV

atom x y z Fx Fy Fz
N1 -1.09 -0.75 -1.54 0.00 -0.02 -0.03
C2 -0.36 -0.40 -0.38 -0.31 0.14 0.29
C3 1.13 -0.60 -0.59 0.00 0.06 0.00
C4 1.93 -0.34 0.65 -0.05 0.01 -0.02
F5 1.57 -1.22 1.63 0.02 -0.01 0.02
F6 3.25 -0.55 0.39 0.03 -0.01 0.00
O7 -0.49 1.02 0.00 -0.25 1.23 0.32
C8 -1.48 1.41 0.86 0.72 -7.94 -1.05
F9 -1.56 2.62 0.99 -0.30 4.55 0.51
F10 -1.28 0.76 2.06 -0.11 1.00 -0.26
F11 -2.67 0.85 0.43 0.25 0.95 0.20
H12 -0.79 -0.21 -2.34 0.00 0.02 0.00
H13 -2.08 -0.64 -1.41 0.02 0.01 0.02
H14 -0.71 -0.99 0.47 -0.02 0.01 0.00
H15 1.31 -1.62 -0.90 -0.01 0.00 0.00
H16 1.47 0.07 -1.38 0.01 0.00 0.00
H17 1.82 0.67 1.06 0.00 0.00 0.00

# C[Si](C)(C)C1C=COC=C1

Energy above the relaxed shape: 2.22 eV

atom x y z Fx Fy Fz
C1 0.14 -0.90 -1.73 0.00 0.00 0.01
Si2 0.98 -0.01 -0.32 -0.03 -0.07 -0.03
C3 1.80 1.56 -0.92 -0.01 0.00 -0.03
C4 2.23 -1.12 0.50 -0.05 0.03 0.04
C5 -0.35 0.45 0.96 -0.08 0.00 0.12
C6 -1.39 1.36 0.37 -0.33 -1.37 0.33
C7 -2.63 0.95 0.10 -1.36 -1.31 -0.34
O8 -3.25 -0.69 0.45 -0.33 8.10 -4.19
C9 -2.29 -1.08 1.17 1.16 -4.60 3.13
C10 -1.04 -0.77 1.50 0.34 0.64 -0.36
H11 -0.61 -0.26 -2.20 -0.01 -0.01 -0.02
H12 0.87 -1.18 -2.50 0.01 0.01 0.00
H13 -0.35 -1.80 -1.38 0.00 0.02 0.01
H14 2.23 2.12 -0.10 0.02 0.02 0.02
H15 1.09 2.20 -1.44 0.01 0.00 0.00
H16 2.60 1.32 -1.62 0.00 0.01 -0.01
H17 2.68 -0.64 1.38 0.01 0.00 0.00
H18 3.04 -1.37 -0.19 0.01 0.01 -0.02
H19 1.78 -2.06 0.82 -0.01 0.01 0.00
H20 0.17 0.97 1.78 -0.01 0.10 -0.08
H21 -1.14 2.39 0.13 -0.14 0.09 -0.05
H22 -3.39 1.57 -0.34 -0.30 -0.49 0.09
H23 -2.81 -1.96 1.52 1.22 -1.24 1.41
H24 -0.51 -1.44 2.15 -0.13 0.04 -0.02